Conformers of C=C[C@@](C=O)(OC)OC(=O)c1nnc(OC(=O)OCO)o1, computed (isolated molecules, atoms numbered as in the SMILES, hydrogens last, ±0.1 kcal/mol)

conformer: shape, energy above the lowest (kcal/mol)
1: C1-C2-C3-C4 110°; C2-C3-C4-O5 -63°; C2-C3-O6-C7 57°; C2-C3-O8-C9 167°; C3-O8-C9-O10 -1°; hydrogen bond O20-H···O17 2.29 Å, 0.00
2: C1-C2-C3-C4 -98°; C2-C3-C4-O5 -101°; C2-C3-O6-C7 -179°; C2-C3-O8-C9 -57°; C3-O8-C9-O10 1°, 0.78
3: C1-C2-C3-C4 -30°; C2-C3-C4-O5 93°; C2-C3-O6-C7 176°; C2-C3-O8-C9 53°; C3-O8-C9-O10 4°; hydrogen bond O20-H···O17 2.29 Å, 1.16
4: C1-C2-C3-C4 108°; C2-C3-C4-O5 88°; C2-C3-O6-C7 53°; C2-C3-O8-C9 167°; C3-O8-C9-O10 -7°, 2.58
5: C1-C2-C3-C4 138°; C2-C3-C4-O5 25°; C2-C3-O6-C7 59°; C2-C3-O8-C9 76°; C3-O8-C9-O10 4°, 2.77